Relaxed molecules, calculated positions (bohr). Atoms in no particular order

atom x y z
C1 4.244 0.966 2.492
H2 3.658 -0.047 4.187
H3 -3.064 2.601 -3.320
H4 1.021 -0.287 -2.904
H5 -3.591 -1.720 2.341
H6 6.298 0.932 2.415
H7 1.773 2.779 -1.807
N8 3.945 -2.540 -0.375
N9 3.226 -0.229 0.251
C10 -4.068 -1.265 -1.759
O11 5.526 -3.467 1.047
C12 -3.515 1.598 -1.578
H13 3.559 2.900 2.552
H14 -1.095 2.182 1.875
H15 -6.036 -1.849 -1.668
C16 1.207 0.884 -1.219
C17 -2.442 -1.663 0.636
C18 -1.282 0.986 0.208
H19 -3.208 -2.117 -3.422
H20 -5.016 2.607 -0.600
H21 -1.135 -3.252 0.648

Bonds of each atom but hydrogen, with their lengths:
C1: H2 2.060, H6 2.056, N9 2.736, H13 2.053
N8: N9 2.500, O11 2.320
N9: C1 2.736, N8 2.500, C16 2.734
C10: C12 2.922, H15 2.055, C17 2.922, H19 2.057
O11: N8 2.320
C12: H3 2.060, C10 2.922, C18 2.924, H20 2.056
C16: H4 2.060, H7 2.063, N9 2.734, C18 2.871
C17: H5 2.057, C10 2.922, C18 2.923, H21 2.058
C18: C12 2.924, H14 2.060, C16 2.871, C17 2.923

Double bond: N8=O11

SMILES: CN(CC1CCC1)N=O

Atoms in the order of the SMILES: C1, N9, C16, C18, C12, C10, C17, N8, O11


atom x y z
H1 -0.152 1.299 1.882
C2 -2.870 -6.391 1.930
C3 0.942 1.095 0.133
H4 3.069 -1.268 1.820
N5 -2.616 -7.310 4.284
O6 3.365 0.122 0.679
H7 -0.876 0.108 -3.518
O8 0.252 -3.370 3.107
H9 5.314 4.529 -1.019
H10 3.608 8.940 -3.217
C11 -0.038 7.129 -2.741
H12 -1.364 -6.508 5.461
H13 -1.513 8.335 -3.437
C14 2.505 7.351 -2.593
H15 -2.536 -3.966 -2.408
C16 -0.533 -0.609 -1.631
C17 -1.186 -4.073 1.443
O18 -0.803 4.864 -1.775
C19 -1.458 -2.898 -1.044
C20 3.403 5.063 -1.449
C21 1.325 3.643 -1.000
H22 -3.589 -8.855 4.790
O23 -4.252 -7.232 0.301

Bonds of each atom but hydrogen, with their lengths:
C2: N5 2.540, C17 2.906, O23 2.296
C3: H1 2.073, O6 2.668, C16 2.862, C21 2.815
N5: C2 2.540, H12 1.896, H22 1.895
O6: C3 2.668, H4 1.823
O8: C17 2.309
C11: H13 2.028, C14 2.557, O18 2.578
C14: H10 2.032, C11 2.557, C20 2.711
C16: C3 2.862, H7 2.048, C19 2.538
C17: C2 2.906, O8 2.309, C19 2.764
O18: C11 2.578, C21 2.573
C19: H15 2.040, C16 2.538, C17 2.764
C20: H9 2.030, C14 2.711, C21 2.557
C21: C3 2.815, O18 2.573, C20 2.557
O23: C2 2.296

Double bonds: C2=O23, O8=C17, C16=C19
Aromatic bonds: C11:C14, C11:O18, C14:C20, O18:C21, C20:C21

C3 [C@@H]: H1, O6, C21 clockwise seen from C16
C19=C16 Z: C17 and C3 on the same side

SMILES: NC(=O)C(=O)/C=C\[C@@H](O)c1ccco1

Atoms in the order of the SMILES: N5, C2, O23, C17, O8, C19, C16, C3, O6, C21, C20, C14, C11, O18


atom x y z
C1 -1.570 -0.434 2.612
H2 5.995 0.046 4.339
O3 1.017 0.386 2.638
H4 -1.251 -2.517 -2.129
H5 -1.261 3.772 0.074
O6 -2.979 3.182 0.192
O7 4.743 0.071 -0.184
O8 0.492 0.983 -3.000
H9 3.686 0.499 -1.622
P10 3.216 -1.494 1.829
H11 -1.648 -2.488 2.709
C12 -2.867 0.525 0.242
H13 -2.804 2.595 -4.600
H14 -2.461 0.397 4.266
O15 5.123 -1.528 4.106
H16 -4.819 -0.144 0.285
C17 -1.615 -0.502 -2.114
H18 -1.537 -0.203 -6.256
O19 2.300 -3.988 1.130
C20 -1.759 0.842 -4.517

Bonds of each atom but hydrogen, with their lengths:
C1: O3 2.714, H11 2.058, C12 2.867, H14 2.054
O3: C1 2.714, P10 3.004
O6: H5 1.820, C12 2.660
O7: H9 1.835, P10 2.972
O8: C17 2.726, C20 2.718
P10: O3 3.004, O7 2.972, O15 2.970, O19 2.747
C12: C1 2.867, O6 2.660, H16 2.064, C17 2.859
O15: H2 1.814, P10 2.970
C17: H4 2.048, O8 2.726, C12 2.859, C20 2.757
O19: P10 2.747
C20: O8 2.718, H13 2.043, C17 2.757, H18 2.041

Double bond: P10=O19

C12 [C@@H]: H16, O6, C17 clockwise seen from C1

SMILES: O=P(O)(O)OC[C@@H](O)[C@H]1CO1

Atoms in the order of the SMILES: O19, P10, O15, O7, O3, C1, C12, O6, C17, C20, O8


atom x y z
H1 -1.025 -2.298 1.655
C2 4.503 -0.421 -0.947
C3 0.960 -2.301 1.175
C4 6.773 -6.340 2.435
C5 0.693 3.586 -2.934
H6 1.727 -5.708 3.209
H7 -9.585 1.888 -1.237
H8 -2.082 6.531 -4.261
C9 2.520 -4.224 2.047
C10 -6.941 3.469 1.622
H11 2.430 4.029 -3.893
H12 -5.574 2.747 2.951
C13 0.317 1.634 -1.300
C14 -3.315 3.650 -1.612
H15 -6.815 5.631 -1.966
C16 1.932 -0.372 -0.341
C17 6.043 -2.349 -0.069
C18 -1.664 4.891 -3.134
C19 -5.984 4.035 -1.003
O20 -2.137 1.658 -0.481
H21 5.300 1.057 -2.111
H22 -6.790 -0.048 -0.638
H23 8.026 -2.357 -0.568
H24 7.550 -5.831 4.275
C25 -7.673 1.787 -0.536
H26 8.352 -6.677 1.161
H27 5.739 -8.103 2.664
H28 -8.354 4.716 2.398
C29 5.083 -4.284 1.445

Bonds of each atom but hydrogen, with their lengths:
C2: C16 2.642, C17 2.619, H21 2.043
C3: H1 2.042, C9 2.625, C16 2.639
C4: H24 2.061, H26 2.057, H27 2.057, C29 2.840
C5: H11 2.033, C13 2.573, C18 2.702
C9: C3 2.625, H6 2.045, C29 2.633
C10: H12 2.039, C19 2.851, C25 2.832, H28 2.038
C13: C5 2.573, C16 2.748, O20 2.587
C14: C18 2.566, C19 2.765, O20 2.576
C16: C2 2.642, C3 2.639, C13 2.748
C17: C2 2.619, H23 2.045, C29 2.638
C18: C5 2.702, H8 2.033, C14 2.566
C19: C10 2.851, C14 2.765, H15 2.041, C25 2.850
O20: C13 2.587, C14 2.576
C25: H7 2.039, C10 2.832, C19 2.850, H22 2.039
C29: C4 2.840, C9 2.633, C17 2.638

Aromatic bonds: C2:C16, C2:C17, C3:C9, C3:C16, C5:C13, C5:C18, C9:C29, C13:O20, C14:C18, C14:O20, C17:C29

SMILES: Cc1ccc(-c2ccc(C3CC3)o2)cc1

Atoms in the order of the SMILES: C4, C29, C9, C3, C16, C13, C5, C18, C14, C19, C25, C10, O20, C2, C17


atom x y z
H1 -1.003 3.621 -0.035
H2 1.865 6.366 -4.128
H3 -0.420 6.025 -6.529
C4 -2.456 -4.564 2.994
H5 2.191 3.020 -0.669
H6 -3.987 -3.474 3.850
H7 1.340 1.800 -7.578
C8 0.081 -3.322 3.549
H9 -1.366 6.756 -3.415
H10 2.461 -2.558 6.804
C11 0.187 -0.603 2.588
H12 3.576 1.860 -5.110
C13 1.628 1.367 -5.586
C14 -0.095 -0.317 -0.262
H15 -1.963 -0.965 -0.858
H16 1.414 -0.665 -5.346
H17 1.281 -1.545 -1.194
C18 0.267 2.405 -1.124
H19 -0.810 -2.360 7.417
C20 -0.207 2.853 -3.935
H21 0.640 -5.341 7.078
H22 -1.289 0.496 3.538
C23 -0.031 5.663 -4.539
H24 1.557 -4.395 2.569
H25 -2.528 -6.469 3.777
H26 1.990 0.232 3.164
H27 -2.128 2.217 -4.366
H28 -2.828 -4.701 0.973
C29 0.632 -3.405 6.374

Bonds of each atom but hydrogen, with their lengths:
C4: H6 2.065, C8 2.879, H25 2.061, H28 2.060
C8: C4 2.879, C11 2.886, H24 2.071, C29 2.879
C11: C8 2.886, C14 2.878, H22 2.071, H26 2.069
C13: H7 2.059, H12 2.065, H16 2.057, C20 2.881
C14: C11 2.878, H15 2.065, H17 2.066, C18 2.878
C18: H1 2.068, H5 2.071, C14 2.878, C20 2.886
C20: C13 2.881, C18 2.886, C23 2.880, H27 2.069
C23: H2 2.063, H3 2.060, H9 2.059, C20 2.880
C29: C8 2.879, H10 2.061, H19 2.064, H21 2.060

SMILES: CC(C)CCCC(C)C

Atoms in the order of the SMILES: C13, C20, C23, C18, C14, C11, C8, C29, C4


atom x y z
H1 -2.627 -0.401 0.148
O2 2.735 1.999 -0.513
Si3 -0.228 1.399 3.739
C4 1.934 0.965 -4.726
C5 2.179 3.263 1.854
H6 -3.949 2.500 1.122
C7 0.642 -5.666 -2.339
H8 -0.959 4.788 -4.196
H9 -2.657 -0.789 -6.405
H10 -0.055 -2.811 5.776
H11 -4.484 -0.280 2.908
C12 0.725 -1.572 -4.275
C13 1.891 -3.403 -2.788
C14 -2.746 -4.460 -4.684
H15 -1.876 5.135 6.032
C16 -3.090 0.754 1.793
H17 0.634 3.733 7.719
H18 3.981 3.333 2.851
N19 -0.145 4.558 -2.477
H20 1.833 -2.728 3.035
H21 1.564 5.189 1.472
H22 -4.596 -4.928 -5.421
H23 2.935 -1.342 5.865
C24 -1.036 3.335 6.578
C25 1.264 -1.650 4.697
C26 1.389 2.713 -2.536
N27 -1.644 -6.223 -3.254
H28 1.519 -7.108 -1.182
H29 1.205 1.805 -6.456
H30 3.732 -3.060 -1.973
C31 -1.654 -2.137 -5.240
H32 3.975 0.750 -4.904
H33 -2.390 2.345 7.776

Bonds of each atom but hydrogen, with their lengths:
O2: C5 2.740, C26 2.533
Si3: C5 3.581, C16 3.521, C24 3.530, C25 3.527
C4: C12 2.846, C26 2.855, H29 2.057, H32 2.060
C5: O2 2.740, Si3 3.581, H18 2.061, H21 2.058
C7: C13 2.624, N27 2.525, H28 2.046
C12: C4 2.846, C13 2.631, C31 2.629
C13: C7 2.624, C12 2.631, H30 2.042
C14: H22 2.046, N27 2.523, C31 2.626
C16: H1 2.063, Si3 3.521, H6 2.058, H11 2.063
N19: H8 1.916, C26 2.400
C24: Si3 3.530, H15 2.060, H17 2.061, H33 2.061
C25: Si3 3.527, H10 2.062, H20 2.061, H23 2.062
C26: O2 2.533, C4 2.855, N19 2.400
N27: C7 2.525, C14 2.523
C31: H9 2.045, C12 2.629, C14 2.626

Double bond: N19=C26
Aromatic bonds: C7:C13, C7:N27, C12:C13, C12:C31, C14:N27, C14:C31

SMILES: C[Si](C)(C)COC(=N)Cc1ccncc1

Atoms in the order of the SMILES: C16, Si3, C25, C24, C5, O2, C26, N19, C4, C12, C31, C14, N27, C7, C13


atom x y z
H1 2.995 -2.806 -4.066
C2 -3.030 2.507 -0.477
C3 -2.509 0.090 -1.899
H4 6.309 1.135 3.700
C5 -3.915 0.042 0.582
C6 4.580 0.144 4.204
H7 -1.437 3.397 0.435
H8 -2.909 -0.699 2.195
H9 5.092 -1.665 5.036
C10 1.702 -0.551 0.123
H11 -3.621 -0.233 -3.578
C12 0.100 -0.900 -2.030
C13 2.988 -0.222 1.982
H14 3.593 1.253 5.627
C15 1.084 -2.109 -4.032
H16 -4.405 3.774 -1.285
Br17 -0.710 -2.763 -7.027
H18 -5.905 -0.397 0.505

Bonds of each atom but hydrogen, with their lengths:
C2: C3 2.852, C5 2.825, H7 2.040, H16 2.037
C3: C2 2.852, C5 2.852, H11 2.040, C12 2.794
C5: C2 2.825, C3 2.852, H8 2.040, H18 2.039
C6: H4 2.056, H9 2.056, C13 2.758, H14 2.056
C10: C12 2.706, C13 2.284
C12: C3 2.794, C10 2.706, C15 2.537
C13: C6 2.758, C10 2.284
C15: H1 2.034, C12 2.537, Br17 3.552
Br17: C15 3.552

Double bond: C12=C15
Triple bond: C10#C13

C12=C15 E: C10 and Br17 on opposite sides

SMILES: CC#C/C(=C/Br)C1CC1

Atoms in the order of the SMILES: C6, C13, C10, C12, C15, Br17, C3, C5, C2


atom x y z
H1 -1.168 -4.346 2.378
F2 2.213 5.770 4.736
C3 0.411 -0.909 3.787
Br4 -2.999 3.215 4.613
H5 -3.374 -1.881 2.635
C6 -2.741 -0.110 -1.937
C7 2.323 3.274 4.987
H8 -4.363 0.640 -0.944
H9 0.082 -1.420 5.754
F10 2.254 2.732 7.445
C11 -2.349 0.536 -4.451
C12 -1.444 -2.327 2.076
H13 3.049 -2.767 -5.495
C14 -0.254 -0.423 -5.729
F15 4.581 2.526 4.108
H16 0.446 2.527 1.550
C17 1.436 -2.025 -4.489
C18 0.256 1.942 3.513
C19 0.166 0.235 -8.325
H20 2.340 -1.467 3.309
C21 -1.068 -1.705 -0.671
N22 0.508 0.767 -10.420
H23 2.329 -3.900 -1.026
H24 -3.652 1.771 -5.423
C25 1.020 -2.651 -1.980

Bonds of each atom but hydrogen, with their lengths:
F2: C7 2.511
C3: H9 2.059, C12 2.895, C18 2.868, H20 2.064
Br4: C18 3.664
C6: H8 2.044, C11 2.625, C21 2.635
C7: F2 2.511, F10 2.518, F15 2.536, C18 2.867
F10: C7 2.518
C11: C6 2.625, C14 2.635, H24 2.042
C12: H1 2.060, C3 2.895, H5 2.058, C21 2.842
C14: C11 2.635, C17 2.638, C19 2.711
F15: C7 2.536
C17: H13 2.041, C14 2.638, C25 2.619
C18: C3 2.868, Br4 3.664, C7 2.867, H16 2.057
C19: C14 2.711, N22 2.188
C21: C6 2.635, C12 2.842, C25 2.640
N22: C19 2.188
C25: C17 2.619, C21 2.640, H23 2.045

Triple bond: C19#N22
Aromatic bonds: C6:C11, C6:C21, C11:C14, C14:C17, C17:C25, C21:C25

C18 [C@@H]: H16, Br4, C7 clockwise seen from C3

SMILES: N#Cc1ccc(CC[C@@H](Br)C(F)(F)F)cc1

Atoms in the order of the SMILES: N22, C19, C14, C17, C25, C21, C12, C3, C18, Br4, C7, F15, F10, F2, C6, C11